## Bond dissociation enthalpies (computed, gas phase, 298.15 K, ±0.5 kcal/mol)

### CP(C)c1ncccn1

bond: radicals formed; bond dissociation enthalpy (kcal/mol)
- C-P: [CH3] (methyl radical) + C[P]c1ncccn1; 72.6
- C-P: C[P]C + [c]1ncccn1; 82.4
- C-H: [CH2]P(C)c1ncccn1 + [H] (hydrogen atom); 97.8
- C-H: CP(C)c1n[c]ccn1 + [H] (hydrogen atom); 106.0
- C-H: CP(C)c1nc[c]cn1 + [H] (hydrogen atom); 114.2

### CS(=O)(=O)c1ccnc(C#N)n1

- C-S: C[S](=O)=O + N#Cc1n[c]ccn1; 73.8
- C-S: [CH3] (methyl radical) + N#Cc1nccc([S](=O)=O)n1; 74.6
- C-H: [CH2]S(=O)(=O)c1ccnc(C#N)n1 + [H] (hydrogen atom); 105.0
- C-H: CS(=O)(=O)c1c[c]nc(C#N)n1 + [H] (hydrogen atom); 108.7
- C-H: CS(=O)(=O)c1[c]cnc(C#N)n1 + [H] (hydrogen atom); 117.7
- C-C: CS(=O)(=O)c1ccn[c]n1 + [C]#N; 124.2

### CS(=O)(=O)c1ccnc(C(N)=O)n1

- C-S: C[S](=O)=O + NC(=O)c1n[c]ccn1; 74.5
- C-S: [CH3] (methyl radical) + NC(=O)c1nccc([S](=O)=O)n1; 75.0
- C-C: CS(=O)(=O)c1ccn[c]n1 + N[C]=O; 97.5
- C-N: CS(=O)(=O)c1ccnc([C]=O)n1 + [NH2] (amino radical); 103.4
- C-H: [CH2]S(=O)(=O)c1ccnc(C(N)=O)n1 + [H] (hydrogen atom); 104.9
- C-H: CS(=O)(=O)c1c[c]nc(C(N)=O)n1 + [H] (hydrogen atom); 108.2
- N-H: CS(=O)(=O)c1ccnc(C([NH])=O)n1 + [H] (hydrogen atom); 116.4
- C-H: CS(=O)(=O)c1[c]cnc(C(N)=O)n1 + [H] (hydrogen atom); 117.3

### CS(=O)(=O)c1ccnc(C2CO2)n1

- C-S: [CH3] (methyl radical) + O=[S](=O)c1ccnc(C2CO2)n1; 74.0
- C-S: C[S](=O)=O + [c]1ccnc(C2CO2)n1; 74.6
- C-H: CS(=O)(=O)c1ccnc([C]2CO2)n1 + [H] (hydrogen atom); 98.0
- C-H: CS(=O)(=O)c1ccnc(C2[CH]O2)n1 + [H] (hydrogen atom); 104.2
- C-H: [CH2]S(=O)(=O)c1ccnc(C2CO2)n1 + [H] (hydrogen atom); 104.8
- C-H: CS(=O)(=O)c1c[c]nc(C2CO2)n1 + [H] (hydrogen atom); 107.6
- C-C: CS(=O)(=O)c1ccn[c]n1 + [CH]1CO1; 108.7
- C-H: CS(=O)(=O)c1[c]cnc(C2CO2)n1 + [H] (hydrogen atom); 117.5

### CS(=O)(=O)c1ccnc(CO)n1

- C-S: [CH3] (methyl radical) + O=[S](=O)c1ccnc(CO)n1; 73.7
- C-S: C[S](=O)=O + OCc1n[c]ccn1; 73.9
- C-H: CS(=O)(=O)c1ccnc([CH]O)n1 + [H] (hydrogen atom); 79.3
- C-O: [CH2]c1nccc(S(C)(=O)=O)n1 + [OH] (hydroxyl radical); 85.1
- C-C: CS(=O)(=O)c1ccn[c]n1 + [CH2]O; 100.7
- C-H: [CH2]S(=O)(=O)c1ccnc(CO)n1 + [H] (hydrogen atom); 104.9
- C-H: CS(=O)(=O)c1c[c]nc(CO)n1 + [H] (hydrogen atom); 107.7
- O-H: CS(=O)(=O)c1ccnc(C[O])n1 + [H] (hydrogen atom); 108.5
- C-H: CS(=O)(=O)c1[c]cnc(CO)n1 + [H] (hydrogen atom); 117.7

### CS(=O)(=O)c1ccnc(Cl)n1

- C-S: C[S](=O)=O + Clc1n[c]ccn1; 74.1
- C-S: [CH3] (methyl radical) + O=[S](=O)c1ccnc(Cl)n1; 74.2
- C-Cl: CS(=O)(=O)c1ccn[c]n1 + [Cl] (chlorine atom); 93.5
- C-H: [CH2]S(=O)(=O)c1ccnc(Cl)n1 + [H] (hydrogen atom); 104.9
- C-H: CS(=O)(=O)c1c[c]nc(Cl)n1 + [H] (hydrogen atom); 108.2
- C-H: CS(=O)(=O)c1[c]cnc(Cl)n1 + [H] (hydrogen atom); 118.0

### CS(=O)(=O)c1ccncn1

- C-S: [CH3] (methyl radical) + O=[S](=O)c1ccncn1; 73.6
- C-S: C[S](=O)=O + [c]1ccncn1; 74.0
- C-H: [CH2]S(=O)(=O)c1ccncn1 + [H] (hydrogen atom); 104.9
- C-H: CS(=O)(=O)c1c[c]ncn1 + [H] (hydrogen atom); 107.4
- C-H: CS(=O)(=O)c1ccn[c]n1 + [H] (hydrogen atom); 109.8
- C-H: CS(=O)(=O)c1[c]cncn1 + [H] (hydrogen atom); 116.8

### CS(=O)(=O)c1nccc(C2CC2)n1

- C-S: [CH3] (methyl radical) + O=[S](=O)c1nccc(C2CC2)n1; 74.1
- C-S: C[S](=O)=O + [c]1nccc(C2CC2)n1; 74.6
- C-H: CS(=O)(=O)c1nccc([C]2CC2)n1 + [H] (hydrogen atom); 103.0
- C-H: [CH2]S(=O)(=O)c1nccc(C2CC2)n1 + [H] (hydrogen atom); 105.2
- C-H: CS(=O)(=O)c1n[c]cc(C2CC2)n1 + [H] (hydrogen atom); 108.3
- C-H: CS(=O)(=O)c1nccc(C2[CH]C2)n1 + [H] (hydrogen atom); 111.3
- C-C: CS(=O)(=O)c1n[c]ccn1 + [CH]1CC1; 114.4
- C-H: CS(=O)(=O)c1nc[c]c(C2CC2)n1 + [H] (hydrogen atom); 114.7